Bond lengths and angles of C[C@](CNC[C@@H]1CCCSC1)(CS(C)(=O)=O)c1ncno1, calculated (gas phase, atoms numbered as in the SMILES, hydrogens last)

bond	length (Å)
C1-C2	1.536
C2-C3	1.538
C3-N4	1.455
N4-C5	1.458
C5-C6	1.523
C6-C7	1.527
C7-C8	1.525
C8-C9	1.521
C9-S10	1.806
S10-C11	1.804
C2-C12	1.536
C12-S13	1.785
S13-C14	1.764
S13=O15	1.439
S13=O16	1.434
C2-C17	1.497
C17:N18	1.295
N18:C19	1.373
C19:N20	1.300
N20:O21	1.403
C11-C6	1.524
O21:C17	1.337

angle	value (degrees)
C1-C2-C3	109.6
C1-C2-C12	107.1
C1-C2-C17	108.0
C3-C2-C12	112.6
C3-C2-C17	108.9
C12-C2-C17	110.4
C2-C3-N4	110.9
C3-N4-C5	112.2
N4-C5-C6	111.3
C5-C6-C7	110.1
C5-C6-C11	110.6
C7-C6-C11	111.2
C6-C7-C8	113.5
C7-C8-C9	112.4